Computed reaction enthalpies from bond strengths (isolated molecules, 298.15 K, bond dissociation enthalpies in kcal/mol, ±0.6 kcal/mol):

C[Si](C)(C)COCc1ccncc1 + Br (hydrogen bromide) -> Brc1ccncc1 + COC[Si](C)(C)C
Broken: C-C in C[Si](C)(C)COCc1ccncc1 99.3, Br-H in Br (hydrogen bromide) 87.2
Formed: C-Br in Brc1ccncc1 81.0, C-H in COC[Si](C)(C)C 96.1
ΔH = 186.5 - 177.1 = 9.4 kcal/mol